## Conformers (computed, isolated molecules, atoms numbered as in the SMILES, hydrogens last, machine-learned potential, ±0.4 kJ/mol)

### CC(=O)Nc1nc(OC(F)(F)F)c(C(F)F)nc1/C=N/O

conformer	shape	energy above the lowest (kJ/mol)
1	C1-C2-N4-C5 0°; C2-N4-C5-N6 -1°; N6-C7-O8-C9 3°; C7-O8-C9-F10 60°; C7-C13-C14-F15 -60°; hydrogen bond N4-H···N20 1.92 Å	0.0
2	C1-C2-N4-C5 0°; C2-N4-C5-N6 0°; N6-C7-O8-C9 1°; C7-O8-C9-F10 -62°; C7-C13-C14-F15 -122°; hydrogen bond N4-H···N20 1.92 Å	4.7
3	C1-C2-N4-C5 -179°; C2-N4-C5-N6 4°; N6-C7-O8-C9 0°; C7-O8-C9-F10 -179°; C7-C13-C14-F15 59°; hydrogen bond N4-H···N20 1.92 Å	14.1
4	C1-C2-N4-C5 -179°; C2-N4-C5-N6 9°; N6-C7-O8-C9 0°; C7-O8-C9-F10 -62°; C7-C13-C14-F15 -123°; hydrogen bond N4-H···N20 1.92 Å	17.5

### CC(=O)Nc1nc(OC(F)(F)F)c(C(F)F)nc1/C=N\O

conformer	shape	energy above the lowest (kJ/mol)
1	C1-C2-N4-C5 -12°; C2-N4-C5-N6 -10°; N6-C7-O8-C9 5°; C7-O8-C9-F10 -63°; C7-C13-C14-F15 60°; hydrogen bond N4-H···O21 1.90 Å	0.0
2	C1-C2-N4-C5 12°; C2-N4-C5-N6 10°; N6-C7-O8-C9 -7°; C7-O8-C9-F10 -177°; C7-C13-C14-F15 -123°; hydrogen bond N4-H···O21 1.91 Å	5.1
3	C1-C2-N4-C5 178°; C2-N4-C5-N6 -148°; N6-C7-O8-C9 2°; C7-O8-C9-F10 179°; C7-C13-C14-F15 58°	7.4
4	C1-C2-N4-C5 -172°; C2-N4-C5-N6 35°; N6-C7-O8-C9 -1°; C7-O8-C9-F10 63°; C7-C13-C14-F15 60°; hydrogen bond N4-H···O21 1.89 Å	10.9

### C#CC(=O)/C(=C/C=C)c1ccc(OC)cc1

conformer	shape	energy above the lowest (kJ/mol)
1	C2-C3-C5-C6 -2°; C5-C6-C7-C8 -177°; C3-C5-C9-C10 -127°; C11-C12-O13-C14 180°	0.0
2	C2-C3-C5-C6 -172°; C5-C6-C7-C8 -178°; C3-C5-C9-C10 -117°; C11-C12-O13-C14 1°	5.5
3	C2-C3-C5-C6 180°; C5-C6-C7-C8 180°; C3-C5-C9-C10 89°; C11-C12-O13-C14 -180°	7.2
4	C2-C3-C5-C6 2°; C5-C6-C7-C8 -30°; C3-C5-C9-C10 -58°; C11-C12-O13-C14 0°	17.5

### C#CC(=O)/C(=C\C=C)c1ccc(OC)cc1

conformer	shape	energy above the lowest (kJ/mol)
1	C2-C3-C5-C6 -145°; C5-C6-C7-C8 -180°; C3-C5-C9-C10 -138°; C11-C12-O13-C14 179°	0.0
2	C2-C3-C5-C6 -145°; C5-C6-C7-C8 180°; C3-C5-C9-C10 44°; C11-C12-O13-C14 180°	0.1
3	C2-C3-C5-C6 -63°; C5-C6-C7-C8 -179°; C3-C5-C9-C10 -146°; C11-C12-O13-C14 180°	6.8
4	C2-C3-C5-C6 -35°; C5-C6-C7-C8 179°; C3-C5-C9-C10 -39°; C11-C12-O13-C14 0°	6.9
5	C2-C3-C5-C6 -62°; C5-C6-C7-C8 -178°; C3-C5-C9-C10 -143°; C11-C12-O13-C14 -1°	7.6

### O=C(O)C[C@H](O)CC(=O)Cc1ccccc1

conformer	shape	energy above the lowest (kJ/mol)
1	O1-C2-O3-H17 -176°; O1-C2-C4-C5 136°; C2-C4-C5-O6 65°; C4-C5-O6-H21 -176°; C4-C5-C7-C8 179°; hydrogen bond O3-H···O6 1.80 Å; hydrogen bond O6-H···O9 1.95 Å	0.0
2	O1-C2-O3-H17 0°; O1-C2-C4-C5 -2°; C2-C4-C5-O6 -171°; C4-C5-O6-H21 -162°; C4-C5-C7-C8 -179°; hydrogen bond O6-H···O9 1.97 Å	4.3
3	O1-C2-O3-H17 -1°; O1-C2-C4-C5 62°; C2-C4-C5-O6 57°; C4-C5-O6-H21 177°; C4-C5-C7-C8 -179°; hydrogen bond O6-H···O9 2.03 Å	4.5
4	O1-C2-O3-H17 -2°; O1-C2-C4-C5 131°; C2-C4-C5-O6 -59°; C4-C5-O6-H21 175°; C4-C5-C7-C8 -179°; hydrogen bond O6-H···O9 2.10 Å	6.3
5	O1-C2-O3-H17 178°; O1-C2-C4-C5 -142°; C2-C4-C5-O6 -62°; C4-C5-O6-H21 -75°; C4-C5-C7-C8 64°; hydrogen bond O3-H···O6 1.79 Å; hydrogen bond O6-H···O9 1.94 Å	8.4

### F/C=C/C=C/C=C\Cl

conformer	shape	energy above the lowest (kJ/mol)
1	C2-C3-C4-C5 180°; C4-C5-C6-C7 -180°	0.0
2	C2-C3-C4-C5 -35°; C4-C5-C6-C7 -179°	12.4
3	C2-C3-C4-C5 179°; C4-C5-C6-C7 -8°	14.6
4	C2-C3-C4-C5 -38°; C4-C5-C6-C7 -20°	28.1